## Calculated bond dissociation enthalpies (isolated molecules, 298.15 K, ±0.6 kcal/mol)

### O=Cc1ccc2ccc(C3CC3)cc2n1

bond: radicals formed | bond dissociation enthalpy (kcal/mol)
C-C: formyl radical, [CH]=O + [c]1ccc2ccc(C3CC3)cc2n1 | 93.2
C-C: O=Cc1ccc2cc[c]cc2n1 + [CH]1CC1 | 113.5
C-H: O=[C]c1ccc2ccc(C3CC3)cc2n1 + hydrogen atom, [H] | 93.4
C-H: O=Cc1[c]cc2ccc(C3CC3)cc2n1 + hydrogen atom, [H] | 115.3
C-H: O=Cc1c[c]c2ccc(C3CC3)cc2n1 + hydrogen atom, [H] | 112.5
C-H: O=Cc1ccc2[c]cc(C3CC3)cc2n1 + hydrogen atom, [H] | 112.9
C-H: O=Cc1ccc2c[c]c(C3CC3)cc2n1 + hydrogen atom, [H] | 112.3
C-H: O=Cc1ccc2ccc([C]3CC3)cc2n1 + hydrogen atom, [H] | 97.0
C-H: O=Cc1ccc2ccc(C3[CH]C3)cc2n1 + hydrogen atom, [H] | 108.4
C-H: O=Cc1ccc2ccc(C3CC3)[c]c2n1 + hydrogen atom, [H] | 114.8

### CC1C=CC2=CC=CC21

C-C: methyl radical, [CH3] + [CH]1C=CC2=CC=CC12 | 70.5
C-H: [CH2]C1C=CC2=CC=CC21 + hydrogen atom, [H] | 101.7
C-H: C[C]1C=CC2=CC=CC12 + hydrogen atom, [H] | 78.6
C-H: CC1[C]=CC2=CC=CC21 + hydrogen atom, [H] | 113.7
C-H: CC1C=[C]C2=CC=CC21 + hydrogen atom, [H] | 114.4
C-H: CC1C=CC2=[C]C=CC21 + hydrogen atom, [H] | 115.3
C-H: CC1C=CC2=C[C]=CC21 + hydrogen atom, [H] | 114.5
C-H: CC1C=CC2=CC=[C]C21 + hydrogen atom, [H] | 115.2
C-H: CC1C=CC2=CC=C[C]21 + hydrogen atom, [H] | 73.5

### COC(=O)CC(=O)c1cccc(Cl)c1

C-O: methyl radical, [CH3] + [O]C(=O)CC(=O)c1cccc(Cl)c1 | 89.2
C-O: methoxy radical, C[O] + O=[C]CC(=O)c1cccc(Cl)c1 | 101.7
C-C: CO[C]=O + [CH2]C(=O)c1cccc(Cl)c1 | 86.3
C-C: [CH2]C(=O)OC + O=[C]c1cccc(Cl)c1 | 79.1
C-C: COC(=O)C[C]=O + Clc1c[c]ccc1 | 98.5
C-Cl: COC(=O)CC(=O)c1c[c]ccc1 + chlorine atom, [Cl] | 96.5
C-H: [CH2]OC(=O)CC(=O)c1cccc(Cl)c1 + hydrogen atom, [H] | 99.9
C-H: COC(=O)[CH]C(=O)c1cccc(Cl)c1 + hydrogen atom, [H] | 95.5
C-H: COC(=O)CC(=O)c1[c]ccc(Cl)c1 + hydrogen atom, [H] | 113.0
C-H: COC(=O)CC(=O)c1c[c]cc(Cl)c1 + hydrogen atom, [H] | 113.2
C-H: COC(=O)CC(=O)c1cc[c]c(Cl)c1 + hydrogen atom, [H] | 114.7
C-H: COC(=O)CC(=O)c1[c]c(Cl)ccc1 + hydrogen atom, [H] | 114.0